# Bonds broken and formed (calculated, gas phase, 298.15 K, bond dissociation enthalpies in kcal/mol, ±0.5 kcal/mol)

N#CC1CC(N)OC1=O + Cl (hydrogen chloride) → N#CC1CC(Cl)OC1=O + N (ammonia)
Broken: C-N in N#CC1CC(N)OC1=O 92.5, Cl-H in Cl (hydrogen chloride) 103.0
Formed: C-Cl in N#CC1CC(Cl)OC1=O 83.0, N-H in N (ammonia) 107.2
ΔH = 195.5 - 190.2 = 5.3 kcal/mol

N#CC1CC([N+](=O)[O-])OC1=O + [H][H] (hydrogen) → O=[NH+][O-] + N#CC1CCOC1=O
Broken: N-C in N#CC1CC([N+](=O)[O-])OC1=O 57.4, H-H in [H][H] (hydrogen) 104.1
Formed: N-H in O=[NH+][O-] 70.4, C-H in N#CC1CCOC1=O 97.7
ΔH = 161.5 - 168.1 = -6.6 kcal/mol